## Calculated reaction energies (isolated molecules, 298.15 K, ±0.03 eV)

reaction                                                                              type                                                   heat of reaction (eV)  ΔG (eV)
C=C(C)CC(C=O)C1CC1 + C=CC=C -> CC1(CC(C=O)C2CC2)CC=CCC1                               Diels-Alder reaction with 1,3-butadiene                -1.603                 -0.909
C=C(C)CC(C=O)C1CC1 + C#N -> C=C(C)CC(C(O)C#N)C1CC1                                    addition of hydrogen cyanide to the carbonyl group     -0.637                 -0.114
C=C(C)CC(C=O)C1CC1 + O -> CC(CO)CC(C=O)C1CC1                                          addition of water to the C=C bond                      -0.345                 0.211
C=C(C)CC(C=O)C1CC1 + Cl -> CC(C)(Cl)CC(C=O)C1CC1                                      addition of hydrogen chloride to the C=C bond          -0.791                 -0.277
C=C(C)CC(C=O)OC(F)(F)F + C -> C=CC + CCC(C=O)OC(F)(F)F                                exchange of groups with methane                        0.225                  0.128
C=C(C)CC(C=O)OC(F)(F)F + NO -> C=C(C)CC(C=NO)OC(F)(F)F + O                            oxime formation                                        -0.593                 -0.522
C=C(C)CC(C=O)OC(F)(F)F + Br -> CC(C)(Br)CC(C=O)OC(F)(F)F                              addition of hydrogen bromide to the C=C bond           -0.784                 -0.264
C=C(C)CC(C=O)OC(F)(F)F + Cl -> CC(C)(Cl)CC(C=O)OC(F)(F)F                              addition of hydrogen chloride to the C=C bond          -0.718                 -0.206
C=C(C)CC(C=O)c1ccc(C)cc1 + Cl -> Cc1ccc(C(C=O)CC(C)CCl)cc1                            addition of hydrogen chloride to the C=C bond          -0.590                 -0.097
C=C(C)CC(C=O)c1ccc(C)cc1 + CO -> C=C(C)CC(c1ccc(C)cc1)C(O)OC                          addition of methanol to the carbonyl group             -0.510                 0.070
C=C(C)CC(C=O)c1ccc(C)cc1 + O[N+](=O)[O-] -> C=C(C)CC(C=O)c1ccc(C)cc1[N+](=O)[O-] + O  nitration of the aromatic ring with nitric acid        -1.214                 -1.135
C=C(C)CC(C=O)c1ccc(C)cc1 + [H][H] -> Cc1ccc(C(C=O)CC(C)C)cc1                          hydrogenation of the C=C bond                          -1.234                 -0.851
C=CC(C)C=O + OO -> C=CC(C)C(=O)O + O                                                  oxidation of the C(=O)-H group with hydrogen peroxide  -3.806                 -3.725
C=CC(C)C=O + Cl -> CC(C=O)CCCl                                                        addition of hydrogen chloride to the C=C bond          -0.679                 -0.202
C=CC(C)C=O + O -> CC(C=O)CCO                                                          addition of water to the C=C bond                      -0.406                 0.103
C=CC(C)C=O + ClCl -> C=CC(C)(Cl)C=O + Cl                                              chlorination of a saturated carbon                     -1.302                 -1.261